Distorted molecules, calculated positions (Å) and forces (eV/Å, ±0.009). Atoms in the order of the SMILES, hydrogens last

C=CCCC(=O)/N=C/[S@@](C)=O:

Energy above the relaxed shape: 0.459 eV

atom x y z Fx Fy Fz
C1 2.241 0.117 -0.834 -1.227 1.134 1.470
C2 2.059 -0.823 0.113 1.408 -1.224 -1.903
C3 1.199 -0.745 1.322 0.510 0.480 -0.596
C4 0.138 -1.798 1.283 -0.617 -1.508 -0.260
C5 -0.765 -1.766 0.076 0.443 3.460 1.198
O6 -1.089 -2.622 -0.649 -0.450 -2.588 -1.413
N7 -1.340 -0.441 -0.097 -0.179 0.028 0.472
C8 -1.135 0.155 -1.182 0.589 -0.624 -0.952
S9 -1.833 1.772 -1.613 2.997 1.124 -0.733
C10 -1.994 2.340 0.064 -1.030 0.774 0.252
O11 -0.601 2.528 -2.208 -2.342 -1.381 0.894
H12 1.720 1.102 -0.676 0.677 -0.916 -0.471
H13 2.866 0.001 -1.701 0.026 -0.143 -0.034
H14 2.573 -1.809 -0.118 -0.692 1.076 0.678
H15 0.746 0.238 1.363 -0.045 0.275 0.191
H16 1.831 -0.890 2.190 -0.069 0.027 0.356
H17 -0.523 -1.718 2.131 -0.240 0.079 0.461
H18 0.547 -2.807 1.289 0.215 0.014 0.135
H19 -0.490 -0.269 -1.993 -0.516 0.518 0.426
H20 -1.048 2.395 0.591 0.244 -0.120 -0.269
H21 -2.667 1.646 0.587 0.082 0.361 -0.143
H22 -2.427 3.364 -0.032 0.215 -0.843 0.241

C=C[C@@H](OC=N)C1CCC1:

Energy above the relaxed shape: 0.588 eV

atom x y z Fx Fy Fz
C1 -2.442 -1.606 0.777 -0.015 -0.001 0.009
C2 -1.797 -1.090 -0.267 0.016 -0.153 0.065
C3 -0.349 -0.730 -0.237 -0.403 0.970 -1.064
O4 0.266 -1.391 -1.373 0.078 -0.259 -0.033
C5 1.464 -1.956 -1.189 -0.082 0.043 -0.044
N6 2.110 -1.932 -0.100 0.029 -0.024 0.055
C7 -0.185 0.801 -0.483 3.630 -3.012 8.526
C8 -0.635 1.655 0.786 -0.242 0.238 -1.158
C9 0.612 2.540 0.573 -0.021 -0.211 -0.025
C10 1.278 1.347 -0.147 -0.705 0.337 -0.954
H11 -1.923 -1.826 1.702 -0.003 0.006 -0.014
H12 -3.500 -1.821 0.737 -0.008 0.005 0.008
H13 -2.324 -0.879 -1.190 -0.008 -0.005 -0.017
H14 0.120 -1.097 0.674 0.082 0.388 -0.011
H15 1.783 -2.432 -2.113 0.014 -0.005 -0.016
H16 2.980 -2.439 -0.214 -0.001 0.002 0.005
H17 -0.548 1.100 -1.322 -2.292 1.864 -5.273
H18 -1.619 2.108 0.692 -0.010 0.166 0.182
H19 -0.581 1.119 1.735 0.042 -0.270 -0.274
H20 0.402 3.354 -0.120 -0.002 0.001 0.002
H21 1.106 2.942 1.453 0.020 0.011 0.040
H22 1.844 0.724 0.543 -0.303 -0.221 -0.103
H23 1.886 1.551 -1.027 0.184 0.130 0.093

CC(=O)NN1CCN=N1:

Energy above the relaxed shape: 10.403 eV

atom x y z Fx Fy Fz
C1 -1.598 -1.543 2.014 1.431 8.438 4.747
C2 -0.930 -0.632 0.993 -2.757 -6.618 -3.310
O3 -1.512 -1.042 -0.054 1.250 2.926 -0.264
N4 0.304 -0.079 1.016 -6.584 -0.870 -4.204
N5 0.915 0.489 0.057 3.645 2.601 -6.216
C6 0.439 1.318 -1.009 -12.135 5.235 8.779
C7 0.899 1.103 -2.199 4.674 -0.409 -10.846
N8 1.451 -0.466 -2.077 1.101 5.453 -21.138
N9 1.326 -0.540 -1.056 0.472 -11.280 24.975
H10 -2.585 -1.089 2.346 1.257 -1.094 -0.561
H11 -1.290 -2.395 2.429 0.984 -4.194 -0.207
H12 -0.719 -1.095 3.133 -2.195 -0.368 -1.402
H13 0.723 -0.024 1.781 4.209 0.571 8.322
H14 -0.968 1.288 -0.975 3.385 -0.659 -0.336
H15 0.345 2.384 -0.783 1.146 -0.097 0.374
H16 1.821 1.652 -2.330 0.664 0.106 -0.353
H17 0.439 1.130 -3.223 -0.547 0.261 1.639

C=CC/C=C/C(=O)Cc1ccccc1:

Energy above the relaxed shape: 0.617 eV

atom x y z Fx Fy Fz
C1 -2.336 -1.092 0.130 -2.123 -0.519 0.191
C2 -3.159 -0.125 -0.337 2.367 0.218 -0.527
C3 -2.623 1.162 -1.024 0.524 -0.114 5.752
C4 -1.151 1.330 -0.811 -1.531 -0.126 2.277
C5 -0.271 1.386 -1.761 1.899 -0.003 -2.094
C6 1.215 1.515 -1.602 -1.305 -0.372 0.460
O7 1.901 1.544 -2.592 0.711 0.107 -0.531
C8 1.796 1.513 -0.203 -0.709 -0.472 -0.318
C9 1.650 0.160 0.462 0.006 0.694 -0.159
C10 1.152 0.076 1.744 -0.565 -0.773 0.534
C11 0.978 -1.172 2.384 0.488 0.853 -1.410
C12 1.341 -2.305 1.695 0.381 -1.544 -0.200
C13 1.862 -2.205 0.380 0.100 -1.363 0.780
C14 2.007 -0.997 -0.227 -0.442 0.835 1.344
H15 -1.262 -1.041 0.101 0.172 0.040 0.000
H16 -2.830 -2.012 0.548 0.837 1.003 -0.376
H17 -4.214 -0.235 -0.333 -0.765 -0.165 0.153
H18 -2.877 1.151 -1.984 -1.092 0.255 -3.978
H19 -3.099 2.015 -0.453 0.167 -0.654 -0.953
H20 -0.840 1.383 0.246 -0.157 0.022 -0.581
H21 -0.583 1.272 -2.800 0.118 0.138 0.150
H22 1.267 2.245 0.382 -0.080 0.402 0.324
H23 2.814 1.802 -0.316 0.886 0.204 0.094
H24 0.796 0.955 2.247 0.115 0.352 0.148
H25 0.568 -1.201 3.355 -0.336 -0.149 0.916
H26 1.269 -3.319 2.169 -0.007 1.135 -0.516
H27 2.228 -3.094 -0.135 -0.326 0.138 0.220
H28 2.416 -0.871 -1.172 0.670 -0.142 -1.699